**Calculated electron affinities of radicals (isolated molecules, 298.15 K, from a machine-learned potential, ±0.5 kcal/mol)**

radical	anion	electron affinity (kcal/mol)
CC(=O)[C]1CC(O)CO1	CC(=O)[C-]1CC(O)CO1	29.4
CN(C)C1=CN=C[N]1	CN(C)c1cnc[n-]1	43.6
CC(=O)C1CC([O])CO1	CC(=O)C1CC([O-])CO1	58.8